Distorted molecules: computed positions (pm) and forces (nN, ±0.014); atoms in the order of the SMILES, hydrogens last

C=C(C)C/C(O)=C\CCl

Energy above the relaxed shape: 39 zJ

Positions:
C1 -25.7 186.8 194.9
C2 -55.3 102.6 95.5
C3 -150.0 136.9 -15.3
C4 5.0 -38.7 84.9
C5 111.2 -34.3 -25.9
O6 202.9 66.4 -21.9
C7 118.0 -123.2 -125.6
C8 27.8 -239.7 -139.4
Cl9 -114.1 -203.5 -246.5
H10 42.1 158.3 274.2
H11 -70.7 285.0 200.7
H12 -100.4 129.2 -112.3
H13 -232.9 66.0 -17.3
H14 -189.9 237.3 -3.7
H15 -64.4 -109.4 69.9
H16 62.7 -54.6 180.0
H17 171.6 133.4 39.8
H18 193.3 -108.2 -201.6
H19 77.7 -323.6 -186.4
H20 -14.9 -272.5 -45.3

Forces:
C1 0.174 -0.291 -0.061
C2 -0.527 -1.248 -0.215
C3 -0.025 0.144 -0.014
C4 6.694 6.637 1.970
C5 -1.067 -0.829 0.112
O6 -0.467 -0.215 0.345
C7 0.198 0.056 -0.100
C8 0.008 0.067 0.030
Cl9 -0.027 0.006 -0.004
H10 -0.041 -0.029 0.062
H11 0.083 0.009 -0.109
H12 -0.002 -0.002 0.012
H13 -0.006 0.006 0.000
H14 -0.031 0.052 -0.041
H15 -3.909 -3.975 -0.914
H16 -1.062 -0.350 -1.037
H17 -0.036 0.051 0.055
H18 0.026 -0.034 -0.062
H19 0.010 -0.036 -0.023
H20 0.008 -0.020 -0.006

FC(F)(F)c1ccc(-c2ccnc(Br)n2)cc1

Energy above the relaxed shape: 402 zJ

Positions:
F1 449.1 18.5 -141.0
C2 404.1 59.1 -24.3
F3 434.5 184.4 -10.8
F4 469.6 -3.6 70.9
C5 247.4 42.7 -8.0
C6 196.0 -86.0 36.6
C7 70.6 -108.2 37.1
C8 -23.4 -7.7 -1.8
C9 -169.4 -36.7 8.2
C10 -262.8 71.1 9.5
C11 -389.1 36.2 19.5
N12 -438.9 -84.3 28.1
C13 -334.9 -176.8 14.9
Br14 -386.2 -357.9 26.8
N15 -205.9 -148.9 16.5
C16 30.9 123.3 -40.5
C17 163.0 147.2 -54.0
H18 271.8 -160.1 67.1
H19 34.5 -196.4 78.0
H20 -234.6 178.2 19.5
H21 -480.6 112.8 21.0
H22 -35.7 204.6 -64.6
H23 199.9 234.5 -83.6

Forces:
F1 0.279 -0.774 -1.188
C2 -4.735 -0.608 1.325
F3 0.792 3.497 -0.291
F4 0.742 -1.775 0.958
C5 1.913 -1.557 -1.368
C6 12.130 4.695 -1.255
C7 -10.002 1.453 -0.555
C8 2.787 2.731 0.090
C9 5.947 18.025 -1.072
C10 5.230 2.838 0.315
C11 -9.241 5.248 0.431
N12 3.835 -6.954 -1.628
C13 -4.406 1.547 2.578
Br14 0.208 0.391 -0.228
N15 -5.062 -17.169 -0.171
C16 -5.281 -3.389 0.396
C17 1.603 -8.112 3.924
H18 -0.944 0.656 -0.127
H19 -1.374 -2.542 0.503
H20 -0.173 -1.770 -0.700
H21 3.955 -1.759 0.181
H22 -0.532 -0.206 -0.152
H23 2.335 5.533 -1.962

CC(=O)C[C@@H]1[C@H]2[C@@H](Br)[C@@H]12

Energy above the relaxed shape: 87 zJ

Positions:
C1 -59.8 248.7 -26.1
C2 -37.5 138.3 -117.0
O3 -119.7 125.3 -220.9
C4 67.2 37.9 -102.2
C5 47.7 -35.1 28.7
C6 86.9 -178.8 36.7
C7 -5.3 -222.5 142.4
Br8 9.1 -156.2 326.1
C9 -59.5 -139.2 34.4
H10 -85.2 207.0 71.4
H11 34.5 302.0 -14.6
H12 -137.9 316.9 -57.9
H13 162.4 91.2 -100.2
H14 67.9 -32.1 -185.6
H15 62.8 24.2 118.5
H16 143.4 -238.1 -33.0
H17 -33.5 -326.6 146.6
H18 -135.9 -161.8 -37.9

Forces:
C1 0.699 1.055 1.879
C2 -8.010 -1.321 -10.373
O3 5.403 0.823 6.803
C4 1.576 -0.570 1.110
C5 0.240 -0.365 0.300
C6 0.020 -0.008 0.008
C7 0.025 0.042 0.039
Br8 0.007 -0.001 -0.022
C9 -0.016 0.029 -0.039
H10 0.007 0.246 0.277
H11 0.000 0.311 0.338
H12 0.044 -0.352 -0.321
H13 0.354 -0.239 0.095
H14 -0.329 0.335 -0.042
H15 0.001 0.014 0.004
H16 0.013 -0.013 -0.016
H17 -0.006 0.001 -0.013
H18 -0.028 0.020 -0.027

C#C[C@@H](Cc1ccccc1)N=O

Energy above the relaxed shape: 43 zJ

Positions:
C1 161.1 -149.9 -239.9
C2 89.1 -173.2 -145.3
C3 -0.5 -201.3 -37.8
C4 -112.7 -97.9 -18.4
C5 -55.9 34.9 25.0
C6 -26.3 128.0 -69.6
C7 29.2 255.3 -27.6
C8 55.5 279.4 104.3
C9 20.7 182.1 201.7
C10 -33.3 62.1 160.4
N11 -71.5 -333.5 -71.1
O12 -69.0 -409.7 19.7
H13 232.2 -122.4 -321.7
H14 55.7 -218.6 59.1
H15 -180.4 -135.7 60.7
H16 -167.0 -92.3 -114.2
H17 -44.5 112.6 -173.5
H18 50.9 330.4 -100.7
H19 91.3 373.8 136.6
H20 37.5 200.8 307.4
H21 -56.1 -13.9 235.8

Forces:
C1 1.399 0.683 -1.242
C2 1.372 0.794 -1.951
C3 -0.081 -1.252 2.659
C4 -0.132 -0.455 0.414
C5 -0.888 -1.443 -0.084
C6 1.729 4.487 0.982
C7 -0.917 -2.830 -1.356
C8 -1.297 -1.477 1.582
C9 0.517 0.589 -0.841
C10 0.152 -0.561 1.022
N11 0.114 1.412 -1.007
O12 -0.042 -1.251 1.248
H13 -1.970 -0.872 2.143
H14 -0.978 0.352 -1.605
H15 0.390 0.112 -0.779
H16 0.143 0.292 0.739
H17 -0.187 -0.367 -0.760
H18 0.096 0.345 -0.533
H19 0.675 1.054 0.244
H20 -0.031 0.015 -0.339
H21 -0.062 0.375 -0.540

C=CO[C@@H](/C=C/[C@@H]1CO1)NC(C)=O

Energy above the relaxed shape: 92 zJ

Positions:
C1 184.1 -65.0 269.0
C2 52.6 -44.4 271.2
O3 -31.6 -23.9 165.9
C4 24.7 -22.7 36.4
C5 -85.9 -40.0 -63.2
C6 -214.3 -56.3 -32.4
C7 -319.5 -72.1 -135.1
C8 -327.4 -192.4 -218.9
O9 -277.5 -69.0 -271.3
N10 94.7 101.0 11.8
C11 219.3 117.5 -22.4
C12 277.6 245.8 -54.2
O13 297.4 8.9 -30.8
H14 233.3 -81.5 363.6
H15 243.9 -66.5 179.1
H16 -3.8 -42.4 363.3
H17 98.9 -102.1 25.8
H18 -55.4 -36.5 -167.1
H19 -245.8 -58.7 71.1
H20 -412.1 -18.8 -116.5
H21 -252.4 -269.2 -205.2
H22 -422.8 -223.8 -259.2
H23 39.8 185.2 10.3
H24 379.2 254.2 -17.0
H25 215.8 324.4 -11.2
H26 280.0 258.2 -162.4

Forces:
C1 -0.045 -0.013 -0.061
C2 0.155 -0.044 0.218
O3 -0.001 0.227 -0.311
C4 0.109 -0.699 0.175
C5 0.110 0.182 -0.110
C6 -0.051 -0.003 0.077
C7 0.039 -0.044 -0.028
C8 0.010 0.044 -0.016
O9 -0.021 -0.025 0.029
N10 -3.191 2.106 0.551
C11 8.307 -11.161 -0.826
C12 -0.357 2.561 -0.204
O13 -4.439 6.532 0.445
H14 -0.011 0.009 0.024
H15 0.028 0.056 -0.087
H16 -0.017 0.001 -0.030
H17 0.043 0.105 -0.017
H18 -0.008 -0.021 0.016
H19 0.016 0.002 -0.042
H20 -0.015 0.019 0.011
H21 0.015 -0.012 0.002
H22 0.002 -0.002 0.009
H23 -0.680 -0.096 0.233
H24 -0.173 -0.318 0.074
H25 0.199 0.574 -0.156
H26 -0.022 0.021 0.024

CC(=O)O[C@@H](CN)Cc1ccc(C)cc1

Energy above the relaxed shape: 292 zJ

Positions:
C1 359.3 -342.9 -87.0
C2 282.6 -206.2 -77.1
O3 337.9 -97.7 -57.6
O4 148.2 -233.7 -89.4
C5 73.7 -108.9 -74.6
C6 -56.5 -133.0 -153.2
N7 -125.0 -251.0 -96.6
C8 49.6 -66.3 67.2
C9 -27.9 59.1 83.8
C10 -171.5 59.8 103.1
C11 -233.8 174.0 113.3
C12 -169.3 296.4 97.2
C13 -242.8 427.1 115.6
C14 -35.1 300.7 77.1
C15 38.9 170.9 73.7
H16 322.3 -405.8 -4.7
H17 460.1 -329.3 -79.6
H18 328.9 -388.7 -171.4
H19 119.3 -31.1 -127.2
H20 -116.0 -49.1 -157.8
H21 -30.0 -158.2 -260.0
H22 -210.1 -265.4 -149.5
H23 -76.7 -331.5 -102.3
H24 140.6 -66.9 116.1
H25 -7.3 -154.7 116.0
H26 -218.4 -32.4 116.2
H27 -343.4 170.1 126.6
H28 -193.4 501.0 51.3
H29 -346.7 417.3 81.8
H30 -241.7 464.4 223.1
H31 21.3 392.4 74.8
H32 145.3 177.5 37.6

Forces:
C1 -4.448 3.505 4.744
C2 2.922 -1.384 0.589
O3 -2.894 -3.313 -0.807
O4 2.169 3.760 1.127
C5 -4.037 -1.069 -1.848
C6 3.454 -5.896 -1.301
N7 -4.845 6.377 0.391
C8 -4.120 -5.570 1.084
C9 -2.851 -4.387 0.064
C10 6.268 -3.027 -0.157
C11 -5.034 3.111 -0.090
C12 -0.234 2.613 1.180
C13 -0.197 0.496 0.602
C14 2.876 -4.483 0.474
C15 1.851 9.537 -2.451
H16 0.339 0.415 -0.158
H17 4.029 0.640 0.103
H18 -1.151 -2.398 -4.733
H19 2.183 1.683 -1.136
H20 -2.320 2.727 0.641
H21 0.247 0.902 1.327
H22 -0.124 -0.064 0.326
H23 3.913 -4.804 -0.589
H24 3.093 0.842 1.704
H25 1.068 2.155 -1.093
H26 -1.242 -2.087 0.051
H27 0.998 0.548 0.096
H28 -0.412 0.106 0.549
H29 0.269 0.208 0.348
H30 -0.018 -0.876 -2.129
H31 -0.099 0.331 -0.344
H32 -1.655 -0.595 1.438